Conformers, computed (isolated molecules, atoms numbered as in the SMILES, hydrogens last, ±0.4 kJ/mol):

**CC(=O)NN1CCC(C2CC2)CC1**

| conformer | shape | energy above the lowest (kJ/mol) |
| --- | --- | --- |
| 1 | C1-C2-N4-N5 2°; C2-N4-N5-C6 -121°; C7-C8-C9-C10 -154°; N4 on N5 equatorial; C9 on C8 equatorial | 0.0 |
| 2 | C1-C2-N4-N5 -180°; C2-N4-N5-C6 63°; C7-C8-C9-C10 -154°; N4 on N5 equatorial; C9 on C8 equatorial | 2.4 |
| 3 | C1-C2-N4-N5 1°; C2-N4-N5-C6 -118°; C7-C8-C9-C10 -26°; N4 on N5 equatorial; C9 on C8 equatorial | 6.8 |
| 4 | C1-C2-N4-N5 -178°; C2-N4-N5-C6 -65°; C7-C8-C9-C10 -155°; N4 on N5 equatorial; C9 on C8 equatorial | 9.3 |
| 5 | C1-C2-N4-N5 175°; C2-N4-N5-C6 -84°; C7-C8-C9-C10 -155°; N4 on N5 equatorial; C9 on C8 equatorial | 10.3 |

**CC(=O)NN1CCC(CO)CC1**

| conformer | shape | energy above the lowest (kJ/mol) |
| --- | --- | --- |
| 1 | C1-C2-N4-N5 -1°; C2-N4-N5-C6 119°; C7-C8-C9-O10 -179°; C8-C9-O10-H24 63°; N4 on N5 equatorial; C9 on C8 axial | 0.0 |
| 2 | C1-C2-N4-N5 -171°; C2-N4-N5-C6 84°; C7-C8-C9-O10 -59°; C8-C9-O10-H24 -62°; N4 on N5 equatorial; C9 on C8 axial | 9.6 |
| 3 | C1-C2-N4-N5 174°; C2-N4-N5-C6 152°; C7-C8-C9-O10 64°; C8-C9-O10-H24 180°; N4 on N5 equatorial; C9 on C8 axial | 13.5 |
| 4 | C1-C2-N4-N5 3°; C2-N4-N5-C6 -117°; C7-C8-C9-O10 176°; C8-C9-O10-H24 -68° | 18.7 |
| 5 | C1-C2-N4-N5 -178°; C2-N4-N5-C6 -71°; C7-C8-C9-O10 -65°; C8-C9-O10-H24 178° | 19.5 |

**CC(=O)NN1CCC(N)CC1**

| conformer | shape | energy above the lowest (kJ/mol) |
| --- | --- | --- |
| 1 | C1-C2-N4-N5 -1°; C2-N4-N5-C6 119°; C7-C8-N9-H21 179°; N4 on N5 equatorial; N9 on C8 equatorial | 0.0 |
| 2 | C1-C2-N4-N5 1°; C2-N4-N5-C6 118°; C7-C8-N9-H21 57°; N4 on N5 equatorial; N9 on C8 equatorial | 0.7 |
| 3 | C1-C2-N4-N5 -180°; C2-N4-N5-C6 -64°; C7-C8-N9-H21 62°; N4 on N5 equatorial; N9 on C8 equatorial | 1.7 |
| 4 | C1-C2-N4-N5 -174°; C2-N4-N5-C6 81°; C7-C8-N9-H21 -60°; N4 on N5 equatorial; N9 on C8 equatorial | 10.1 |
| 5 | C1-C2-N4-N5 -173°; C2-N4-N5-C6 82°; C7-C8-N9-H21 178°; N4 on N5 equatorial; N9 on C8 equatorial | 10.8 |

**CC(=O)NN1CCC(O)CC1**

| conformer | shape | energy above the lowest (kJ/mol) |
| --- | --- | --- |
| 1 | C1-C2-N4-N5 0°; C2-N4-N5-C6 -119°; C7-C8-O9-H21 179°; N4 on N5 equatorial; O9 on C8 axial | 0.0 |
| 2 | C1-C2-N4-N5 -178°; C2-N4-N5-C6 62°; C7-C8-O9-H21 -61°; N4 on N5 equatorial; O9 on C8 axial | 2.6 |
| 3 | C1-C2-N4-N5 -1°; C2-N4-N5-C6 119°; C7-C8-O9-H21 62°; N4 on N5 equatorial; O9 on C8 axial | 5.4 |
| 4 | C1-C2-N4-N5 -173°; C2-N4-N5-C6 -154°; C7-C8-O9-H21 180°; N4 on N5 equatorial; O9 on C8 axial | 8.9 |
| 5 | C1-C2-N4-N5 3°; C2-N4-N5-C6 -62°; C7-C8-O9-H21 -60°; N4 on N5 equatorial; O9 on C8 axial | 19.9 |

**CC(=O)NN1CCC(c2ccccc2)CC1**

| conformer | shape | energy above the lowest (kJ/mol) |
| --- | --- | --- |
| 1 | C1-C2-N4-N5 -14°; C2-N4-N5-C6 136°; C7-C8-C9-C10 -61°; N4 on N5 equatorial; C9 on C8 equatorial | 0.0 |
| 2 | C1-C2-N4-N5 175°; C2-N4-N5-C6 -85°; C7-C8-C9-C10 -122°; N4 on N5 equatorial; C9 on C8 equatorial | 10.0 |
| 3 | C1-C2-N4-N5 2°; C2-N4-N5-C6 59°; C7-C8-C9-C10 -120°; N4 on N5 equatorial; C9 on C8 equatorial | 20.9 |
| 4 | C1-C2-N4-N5 -3°; C2-N4-N5-C6 -111°; C7-C8-C9-C10 118° | 27.2 |

**CC(=O)OC1CCN(Br)CC1**

| conformer | shape | energy above the lowest (kJ/mol) |
| --- | --- | --- |
| 1 | C1-C2-O4-C5 180°; C2-O4-C5-C6 -158°; O4 on C5 axial; Br9 on N8 equatorial | 0.0 |
| 2 | C1-C2-O4-C5 179°; C2-O4-C5-C6 -80°; O4 on C5 equatorial; Br9 on N8 equatorial | 0.3 |
| 3 | C1-C2-O4-C5 -180°; C2-O4-C5-C6 64°; O4 on C5 equatorial; Br9 on N8 equatorial | 13.3 |
| 4 | C1-C2-O4-C5 179°; C2-O4-C5-C6 -160° | 29.2 |
| 5 | C1-C2-O4-C5 9°; C2-O4-C5-C6 -154°; O4 on C5 axial; Br9 on N8 equatorial | 31.9 |